Heats of reaction (computed, isolated molecules, 298.15 K, ±4 kJ/mol)

| reaction | type | reaction enthalpy (kJ/mol) | ΔG (kJ/mol) |
| --- | --- | --- | --- |
| CC(=O)OC(CCO)C(F)F + ClCl → CC(=O)OC(C(F)F)C(Cl)CO + Cl | chlorination of a saturated carbon | -106 | -104 |
| CC(=O)OC(CCO)C(F)F + O → CC(=O)O + OCCC(O)C(F)F | hydrolysis of the C(=O)-O bond | 13 | 5 |
| CC(=O)OC(CCO)C(F)F + C → CC + O=COC(CCO)C(F)F | exchange of groups with methane | 57 | 54 |
| CC(=O)OC(CCO)C(F)F → C=CC(OC(C)=O)C(F)F + O | loss of water | 54 | 3 |
| CC(=O)OC(CCO)C(F)F + C → CCC(OC(C)=O)C(F)F + CO | exchange of groups with methane | 33 | 20 |
| CC(=O)OC(CCO)C(F)F + ClCl → CC(=O)OC(CCO)C(F)(F)Cl + Cl | chlorination of a saturated carbon | -107 | -108 |
| CC(=O)OC(CCO)C(F)F → CC(=O)OC(CC=O)C(F)F + [H][H] | loss of hydrogen from the alcohol | 88 | 47 |
| CC(=O)OC(CCl)c1ccc(C(F)(F)F)cc1 + O → CC(=O)O + OC(CCl)c1ccc(C(F)(F)F)cc1 | hydrolysis of the C(=O)-O bond | 6 | 0 |
| CC(=O)OC(CCl)c1ccc(C(F)(F)F)cc1 + O[N+](=O)[O-] → CC(=O)OC(CCl)c1ccc(C(F)(F)F)cc1[N+](=O)[O-] + O | nitration of the aromatic ring with nitric acid | -107 | -99 |
| CC(=O)OC(CCl)c1ccc(C(F)(F)F)cc1 + O → CC(=O)OC(CO)c1ccc(C(F)(F)F)cc1 + Cl | exchange of chlorine for hydroxyl | 22 | 24 |
| CC(=O)OC(CCl)c1ccc(C(F)(F)F)cc1 + ClCl → CC(=O)OC(Cl)(CCl)c1ccc(C(F)(F)F)cc1 + Cl | chlorination of a saturated carbon | -109 | -103 |
| CC(=O)OC(CCl)c1ccc(C(F)(F)F)cc1 + ClCl → CC(=O)OC(CCl)c1ccc(C(F)(F)F)c(Cl)c1 + Cl | chlorination of the aromatic ring | -109 | -105 |
| CC(=O)OC(CCl)c1ccc(C(F)(F)F)cc1 → C=C(OC(C)=O)c1ccc(C(F)(F)F)cc1 + Cl | loss of hydrogen chloride | 55 | 11 |
| CC(=O)OC(CCl)c1ccc(C(F)(F)F)cc1 + ClCl → CC(=O)OC(CCl)c1ccc(C(F)(F)F)cc1Cl + Cl | chlorination of the aromatic ring | -119 | -114 |
| CC(=O)OC(CCl)c1ccc(C(F)(F)F)cc1 + C → CC(=O)OC(CCl)c1ccc(C)cc1 + FC(F)F | exchange of groups with methane | 20 | 9 |